**Computed enthalpies of homolysis of CC(=O)OCOC(=O)C(N)C(C)(C)C (gas phase, 298.15 K, some bonds left out, from a machine-learned potential, ±0.6 kcal/mol)**

bond: radicals formed | enthalpy of homolysis (kcal/mol)
C-C: CC(=O)OCOC(=O)[CH]N + tert-butyl radical (C[C](C)C) | 66.1
C-H: CC(=O)OCOC(=O)[C](N)C(C)(C)C + hydrogen atom ([H]) | 79.2
C-N: CC(=O)OCOC(=O)[CH]C(C)(C)C + amino radical ([NH2]) | 79.9
C-C: CC(=O)OCO[C]=O + CC(C)(C)[CH]N | 86.2
C-C: C[C](C)C(N)C(=O)OCOC(C)=O + methyl radical ([CH3]) | 87.0
C-O: CC([O])=O + [CH2]OC(=O)C(N)C(C)(C)C | 89.1
C-C: methyl radical ([CH3]) + CC(C)(C)C(N)C(=O)OCO[C]=O | 94.1
C-O: CC(=O)OC[O] + CC(C)(C)C(N)[C]=O | 95.1
C-O: acetyl radical (C[C]=O) + CC(C)(C)C(N)C(=O)OC[O] | 96.2
C-H: [CH2]C(=O)OCOC(=O)C(N)C(C)(C)C + hydrogen atom ([H]) | 98.3
N-H: CC(=O)OCOC(=O)C([NH])C(C)(C)C + hydrogen atom ([H]) | 100.0
C-H: CC(=O)O[CH]OC(=O)C(N)C(C)(C)C + hydrogen atom ([H]) | 100.3
C-H: [CH2]C(C)(C)C(N)C(=O)OCOC(C)=O + hydrogen atom ([H]) | 101.5